# Effects of one substituent (calculated, gas phase, 298.15 K, machine-learned potential, ±0.02 eV)

## Bond dissociation enthalpy

substituent,molecule,product,bond dissociation enthalpy (eV)
hydroxymethyl,OCc1cccc(Br)n1,OCc1cc[c]c(Br)n1 + [H],4.994
ethynyl,C#Cc1cccc(Br)n1,C#Cc1cc[c]c(Br)n1 + [H],4.974
acetoxy,CC(=O)Oc1cccc(Br)n1,CC(=O)Oc1cc[c]c(Br)n1 + [H],5.004
isopropyl,CC(C)c1cccc(Br)n1,CC(C)c1cc[c]c(Br)n1 + [H],4.971
tert-butyl,CC(C)(C)c1cccc(Br)n1,CC(C)(C)c1cc[c]c(Br)n1 + [H],4.973
cyano,N#Cc1cccc(Br)n1,N#Cc1cc[c]c(Br)n1 + [H],4.984
mercapto,Sc1cccc(Br)n1,Sc1cc[c]c(Br)n1 + [H],4.998
methoxycarbonyl,COC(=O)c1cccc(Br)n1,COC(=O)c1cc[c]c(Br)n1 + [H],4.969
acetyl,CC(=O)c1cccc(Br)n1,CC(=O)c1cc[c]c(Br)n1 + [H],4.973
methoxy,COc1cccc(Br)n1,COc1cc[c]c(Br)n1 + [H],5.019
bromo,Brc1cccc(Br)n1,Brc1[c]ccc(Br)n1 + [H],4.995
aminomethyl,NCc1cccc(Br)n1,NCc1cc[c]c(Br)n1 + [H],4.971

## Proton affinity

substituent,molecule,product,proton affinity (eV)
cyclopropyl,CC(C)c1cccc(C(=O)OCC2CC2)c1,CC(C)c1cccc(C(=O)[OH+]CC2CC2)c1,8.226
hydroxymethyl,CC(C)c1cccc(C(=O)OCCO)c1,CC(C)c1cccc(C(=O)[OH+]CCO)c1,8.245
ethyl,CCCOC(=O)c1cccc(C(C)C)c1,CCC[OH+]C(=O)c1cccc(C(C)C)c1,8.129
tert-butyl,CC(C)c1cccc(C(=O)OCC(C)(C)C)c1,CC(C)c1cccc(C(=O)[OH+]CC(C)(C)C)c1,8.181
methyl,CCOC(=O)c1cccc(C(C)C)c1,CC[OH+]C(=O)c1cccc(C(C)C)c1,8.069
vinyl,C=CCOC(=O)c1cccc(C(C)C)c1,C=CC[OH+]C(=O)c1cccc(C(C)C)c1,8.122
methoxy,COCOC(=O)c1cccc(C(C)C)c1,COC[OH+]C(=O)c1cccc(C(C)C)c1,8.101
acetyl,CC(=O)COC(=O)c1cccc(C(C)C)c1,CC(=O)C[OH+]C(=O)c1cccc(C(C)C)c1,8.414
methoxycarbonyl,COC(=O)COC(=O)c1cccc(C(C)C)c1,COC(=O)C[OH+]C(=O)c1cccc(C(C)C)c1,8.352
hydroxy,CC(C)c1cccc(C(=O)OCO)c1,CC(C)c1cccc(C(=O)[OH+]CO)c1,7.982
isopropyl,CC(C)COC(=O)c1cccc(C(C)C)c1,CC(C)C[OH+]C(=O)c1cccc(C(C)C)c1,8.149
mercapto,CC(C)c1cccc(C(=O)OCS)c1,CC(C)c1cccc(C(=O)[OH+]CS)c1,7.994

substituent,molecule,product,proton affinity (eV)
chloro,OCC1CCN(Cl)CC1,OCC1CC[NH+](Cl)CC1,9.577
amino,NN1CCC(CO)CC1,N[NH+]1CCC(CO)CC1,9.996
methylthio,CSN1CCC(CO)CC1,CS[NH+]1CCC(CO)CC1,9.837
phenyl,OCC1CCN(c2ccccc2)CC1,OCC1CC[NH+](c2ccccc2)CC1,10.347
cyclopropyl,OCC1CCN(C2CC2)CC1,OCC1CC[NH+](C2CC2)CC1,10.140
acetoxy,CC(=O)ON1CCC(CO)CC1,CC(=O)O[NH+]1CCC(CO)CC1,9.905
aminomethyl,NCN1CCC(CO)CC1,NC[NH+]1CCC(CO)CC1,10.312
ethynyl,C#CN1CCC(CO)CC1,C#C[NH+]1CCC(CO)CC1,9.339
hydroxymethyl,OCC1CCN(CO)CC1,OCC1CC[NH+](CO)CC1,10.069
tert-butyl,CC(C)(C)N1CCC(CO)CC1,CC(C)(C)[NH+]1CCC(CO)CC1,10.493
bromo,OCC1CCN(Br)CC1,OCC1CC[NH+](Br)CC1,9.605
ethyl,CCN1CCC(CO)CC1,CC[NH+]1CCC(CO)CC1,10.299